Calculated positions (bohr) and forces (hartree/bohr, ±0.00018), distorted molecules. Atoms in the order of the SMILES, hydrogens last

**COC[C@H](O)[C@H](O)CP(C)C**

Energy above the relaxed shape: 0.0459 hartree

Positions:
C1 -5.500 1.113 -3.472
O2 -3.693 -0.696 -2.510
C3 -4.114 -1.388 0.047
C4 -2.248 -3.293 0.886
O5 -2.607 -3.532 3.505
C6 0.504 -2.569 0.295
O7 2.124 -4.477 1.474
C8 1.190 0.173 1.366
P9 4.594 0.939 0.821
C10 4.740 3.619 2.738
C11 4.415 1.970 -2.377
H12 -7.433 0.210 -3.523
H13 -5.630 2.768 -2.411
H14 -5.015 1.286 -5.481
H15 -6.148 -2.074 0.397
H16 -4.125 0.364 1.233
H17 -2.672 -5.023 -0.083
H18 -1.084 -4.564 4.099
H19 0.648 -2.437 -1.741
H20 3.676 -3.891 1.512
H21 0.903 0.242 3.507
H22 0.074 1.562 0.383
H23 3.276 5.031 2.128
H24 6.549 4.725 2.388
H25 4.553 3.365 4.659
H26 2.996 3.537 -2.590
H27 6.338 2.785 -2.944
H28 3.929 0.504 -3.639

Forces:
C1 -0.0127 -0.0695 -0.0249
O2 -0.0089 0.0074 0.0007
C3 -0.0497 0.0360 0.0015
C4 0.0204 0.0040 0.0077
O5 0.0385 -0.0310 0.0211
C6 0.0073 0.0259 0.0291
O7 -0.1271 -0.0252 -0.0181
C8 0.0111 -0.0344 0.0182
P9 -0.0088 -0.0596 0.0088
C10 0.0150 0.0817 -0.0484
C11 0.0198 0.0633 -0.0066
H12 0.0156 0.0077 0.0061
H13 0.0060 0.0307 0.0154
H14 0.0027 0.0120 0.0099
H15 0.0270 -0.0003 -0.0110
H16 0.0111 -0.0115 -0.0036
H17 0.0005 -0.0154 -0.0053
H18 -0.0379 0.0251 -0.0130
H19 0.0083 -0.0085 -0.0062
H20 0.1042 0.0417 0.0019
H21 -0.0016 -0.0014 -0.0304
H22 -0.0085 0.0075 0.0000
H23 0.0061 -0.0108 0.0072
H24 -0.0163 -0.0174 0.0062
H25 -0.0032 -0.0142 0.0408
H26 0.0110 -0.0121 -0.0004
H27 -0.0265 -0.0126 0.0048
H28 -0.0036 -0.0191 -0.0116

**NCCOC(=S)Cc1cccs1**

Energy above the relaxed shape: 0.0149 hartree

Positions:
N1 5.299 -0.016 -1.184
C2 5.398 1.840 0.839
C3 2.992 3.334 1.241
O4 1.078 1.535 1.921
C5 -1.306 2.299 2.079
S6 -2.226 4.958 1.748
C7 -2.996 0.059 2.605
C8 -3.076 -1.708 0.389
C9 -4.753 -1.681 -1.575
C10 -4.248 -3.574 -3.415
C11 -2.189 -5.004 -2.810
S12 -0.865 -4.057 -0.014
H13 3.827 -1.207 -0.903
H14 4.993 0.844 -2.865
H15 6.918 3.176 0.449
H16 5.885 0.870 2.591
H17 3.166 4.723 2.753
H18 2.392 4.309 -0.474
H19 -4.885 0.750 3.004
H20 -2.276 -0.910 4.277
H21 -6.292 -0.345 -1.689
H22 -5.363 -3.865 -5.095
H23 -1.392 -6.565 -3.844

Forces:
N1 0.0000 -0.0001 -0.0007
C2 -0.0005 0.0004 0.0004
C3 -0.0021 -0.0019 0.0002
O4 0.0141 -0.0103 0.0002
C5 0.0313 -0.1086 0.0140
S6 -0.0456 0.1275 -0.0155
C7 0.0020 -0.0066 0.0007
C8 0.0001 -0.0002 0.0011
C9 -0.0005 0.0002 -0.0003
C10 0.0002 0.0001 0.0003
C11 0.0000 -0.0004 -0.0003
S12 0.0001 -0.0001 0.0000
H13 0.0001 0.0002 0.0002
H14 0.0001 -0.0001 0.0004
H15 0.0002 -0.0001 -0.0001
H16 -0.0002 0.0000 -0.0001
H17 0.0007 0.0005 0.0001
H18 0.0008 0.0001 -0.0001
H19 -0.0001 -0.0001 -0.0001
H20 -0.0005 -0.0006 -0.0001
H21 0.0000 -0.0002 0.0000
H22 -0.0001 0.0000 -0.0003
H23 0.0000 0.0001 0.0000